Calculated conformers (isolated molecules, atoms numbered as in the SMILES, hydrogens last, ±0.4 kJ/mol)

CP(C)c1ncccc1C(=O)Nc1nnc2ccccc2n1

conformer: shape | ΔE (kJ/mol)
- 1: C1-P2-C4-N5 -38°; C8-C9-C10-O11 -62°; C9-C10-N12-C13 2°; C10-N12-C13-N14 177° | 0.0
- 2: C1-P2-C4-N5 -6°; C8-C9-C10-O11 -64°; C9-C10-N12-C13 1°; C10-N12-C13-N14 167° | 1.7
- 3: C1-P2-C4-N5 -17°; C8-C9-C10-O11 36°; C9-C10-N12-C13 -175°; C10-N12-C13-N14 -164° | 5.2

CP(C)c1nccnn1

- 1: C1-P2-C4-N5 147° | 0.0
- 2: C1-P2-C4-N5 -130° | 10.1

CP(C)c1ncn(C#C[C@]2(C)C[C@H]2CN)n1

- 1: C1-P2-C4-N5 162°; C12-C13-C14-N15 151°; C13-C14-N15-H32 61° | 0.0
- 2: C1-P2-C4-N5 -159°; C12-C13-C14-N15 154°; C13-C14-N15-H32 177° | 0.2
- 3: C1-P2-C4-N5 56°; C12-C13-C14-N15 151°; C13-C14-N15-H32 -55° | 0.5
- 4: C1-P2-C4-N5 -62°; C12-C13-C14-N15 154°; C13-C14-N15-H32 -64° | 1.4
- 5: C1-P2-C4-N5 56°; C12-C13-C14-N15 -90°; C13-C14-N15-H32 63° | 3.2